Bonds broken and formed (computed, isolated molecules, 298.15 K, bond dissociation enthalpies in kJ/mol, machine-learned potential, ±2 kJ/mol)

C=CC(C)(C)Cc1ccccc1 + chlorine, ClCl → hydrogen chloride, Cl + C=CC(C)(C)C(Cl)c1ccccc1
Broken: H-C in C=CC(C)(C)Cc1ccccc1 379.3, Cl-Cl in chlorine, ClCl 242.0
Formed: H-Cl in hydrogen chloride, Cl 431.1, C-Cl in C=CC(C)(C)C(Cl)c1ccccc1 311.2
ΔH = 621.3 - 742.3 = -121.0 kJ/mol

C=CCC(C)(C)Br + hydrogen sulfide, S → CC(C)(Br)CS + ethylene, C=C
Broken: C-C in C=CCC(C)(C)Br 411.8, S-H in hydrogen sulfide, S 380.5
Formed: C-S in CC(C)(Br)CS 304.0, C-H in ethylene, C=C 462.1
ΔH = 792.3 - 766.1 = 26.2 kJ/mol